Relaxed molecules: computed positions (bohr); atoms in the order of the SMILES, hydrogens last

# CC(=O)O/C=C/C(=O)OCCN

atom x y z
C1 3.881 2.934 8.645
C2 4.436 1.897 6.078
O3 6.473 1.421 5.224
O4 2.221 1.553 4.767
C5 2.422 0.657 2.354
C6 0.341 0.204 1.014
C7 0.616 -0.749 -1.586
O8 2.588 -1.146 -2.657
O9 -1.661 -1.145 -2.643
C10 -1.587 -2.053 -5.206
C11 -4.283 -2.501 -5.994
N12 -5.666 -0.116 -6.021
H13 5.620 3.049 9.719
H14 2.516 1.735 9.604
H15 3.045 4.805 8.455
H16 4.312 0.359 1.646
H17 -1.525 0.507 1.773
H18 -0.691 -0.629 -6.388
H19 -0.475 -3.783 -5.271
H20 -5.108 -3.937 -4.752
H21 -4.260 -3.267 -7.907
H22 -5.753 0.593 -4.250
H23 -7.462 -0.392 -6.602

Double bonds: C2=O3, C5=C6, C7=O8

Angles: C1–C2–O3 127°, C1–C2–O4 110°, O3–C2–O4 123°, C2–O4–C5 117°, O4–C5–C6 120°, C5–C6–C7 119°, C6–C7–O8 126°, C6–C7–O9 111°, O8–C7–O9 124°, C7–O9–C10 115°, O9–C10–C11 107°, C10–C11–N12 110°

C5=C6 E: O4 and C7 on opposite sides

# CN(CC(F)(F)F)C(=O)Cc1ccncc1

atom x y z
C1 0.101 0.780 3.367
N2 0.749 2.601 1.412
C3 3.143 3.879 1.598
C4 5.346 2.222 0.834
F5 7.495 3.544 0.891
F6 5.068 1.282 -1.485
F7 5.628 0.251 2.407
C8 -0.663 3.026 -0.717
O9 0.007 4.514 -2.343
C10 -3.095 1.533 -1.004
C11 -2.622 -1.246 -1.429
C12 -4.131 -3.080 -0.307
C13 -3.631 -5.616 -0.779
N14 -1.756 -6.423 -2.259
C15 -0.315 -4.647 -3.330
C16 -0.663 -2.068 -2.982
H17 0.807 1.479 5.167
H18 -1.934 0.580 3.515
H19 0.923 -1.071 3.010
H20 3.480 4.495 3.534
H21 3.123 5.501 0.341
H22 -4.327 1.798 0.626
H23 -4.037 2.345 -2.641
H24 -5.678 -2.555 0.921
H25 -4.789 -7.067 0.079
H26 1.197 -5.322 -4.527
H27 0.581 -0.732 -3.902

Double bond: C8=O9
Aromatic bonds: C11:C12, C11:C16, C12:C13, C13:N14, N14:C15, C15:C16

Angles: C1–N2–C3 118°, C1–N2–C8 124°, C3–N2–C8 117°, N2–C3–C4 113°, C3–C4–F5 110°, C3–C4–F6 112°, C3–C4–F7 112°, F5–C4–F6 108°, F5–C4–F7 107°, F6–C4–F7 107°, N2–C8–O9 122°, N2–C8–C10 117°, O9–C8–C10 121°, C8–C10–C11 112°, C10–C11–C12 121°, C10–C11–C16 121°, C12–C11–C16 117°, C11–C12–C13 119°, C12–C13–N14 124°, C13–N14–C15 117°, N14–C15–C16 124°, C11–C16–C15 119°

# CC(C)c1cc(C(N)=O)[nH]n1

atom x y z
C1 -5.006 -0.881 -0.436
C2 -2.797 -0.880 -2.294
C3 -2.045 -3.578 -2.988
C4 -0.593 0.544 -1.244
C5 0.828 0.017 0.951
C6 2.632 1.902 1.048
C7 4.728 2.561 2.765
N8 5.044 1.023 4.785
O9 6.059 4.395 2.351
N10 2.223 3.381 -0.984
N11 0.282 2.606 -2.403
H12 -4.483 -1.843 1.311
H13 -6.627 -1.865 -1.237
H14 -5.578 1.038 0.038
H15 -3.365 0.117 -4.008
H16 -3.644 -4.587 -3.808
H17 -1.438 -4.614 -1.312
H18 -0.498 -3.594 -4.344
H19 0.557 -1.517 2.261
H20 3.985 -0.523 5.035
H21 6.498 1.367 5.952
H22 3.234 4.926 -1.435

Double bond: C7=O9
Aromatic bonds: C4:C5, C4:N11, C5:C6, C6:N10, N10:N11

Angles: C1–C2–C3 111°, C1–C2–C4 111°, C3–C2–C4 111°, C2–C4–C5 128°, C2–C4–N11 121°, C5–C4–N11 111°, C4–C5–C6 105°, C5–C6–C7 135°, C5–C6–N10 106°, C7–C6–N10 118°, C6–C7–N8 116°, C6–C7–O9 121°, N8–C7–O9 123°, C6–N10–N11 113°, C4–N11–N10 105°

# COc1ccc([C@@H](F)Cc2ccc(N)cc2)cc1

atom x y z
C1 -3.670 1.528 -8.061
O2 -2.855 3.579 -6.557
C3 -1.107 3.066 -4.744
C4 -0.060 0.694 -4.316
C5 1.726 0.399 -2.399
C6 2.466 2.419 -0.906
C7 4.262 2.038 1.252
F8 5.912 4.094 1.399
C9 2.934 1.815 3.802
C10 1.281 -0.492 3.917
C11 2.297 -2.851 4.498
C12 0.815 -5.018 4.484
C13 -1.749 -4.876 3.885
N14 -3.229 -7.063 3.761
C15 -2.781 -2.520 3.301
C16 -1.279 -0.370 3.315
C17 1.399 4.792 -1.358
C18 -0.360 5.120 -3.262
H19 -2.107 0.722 -9.137
H20 -4.538 0.056 -6.909
H21 -5.064 2.297 -9.356
H22 -0.601 -0.920 -5.436
H23 2.526 -1.453 -2.066
H24 5.417 0.364 0.919
H25 4.383 1.748 5.266
H26 1.818 3.522 4.094
H27 4.280 -3.006 4.980
H28 1.649 -6.830 4.940
H29 -2.596 -8.490 4.848
H30 -5.084 -6.758 4.050
H31 -4.764 -2.377 2.822
H32 -2.113 1.434 2.832
H33 1.976 6.389 -0.223
H34 -1.186 6.949 -3.641

Aromatic bonds: C3:C4, C3:C18, C4:C5, C5:C6, C6:C17, C10:C11, C10:C16, C11:C12, C12:C13, C13:C15, C15:C16, C17:C18

Angles: C1–O2–C3 117°, O2–C3–C4 124°, O2–C3–C18 116°, C4–C3–C18 120°, C3–C4–C5 119°, C4–C5–C6 121°, C5–C6–C7 121°, C5–C6–C17 119°, C7–C6–C17 120°, C6–C7–F8 110°, C6–C7–C9 113°, F8–C7–C9 107°, C7–C9–C10 112°, C9–C10–C11 121°, C9–C10–C16 121°, C11–C10–C16 118°, C10–C11–C12 121°, C11–C12–C13 120°, C12–C13–N14 121°, C12–C13–C15 119°, N14–C13–C15 121°, C13–C15–C16 120°, C10–C16–C15 121°, C6–C17–C18 121°, C3–C18–C17 120°

C7 [C@@H]: H24, F8, C9 clockwise seen from C6